Isomers (calculated, isolated molecules, 298.15 K, ±0.014 eV)

C18H22N2O2:

| isomer | enthalpy above the lowest of these (eV) |
| --- | --- |
| O=C(O)n1ccc(CCC[C@@H]2C[C@H]2CNc2ccccc2)c1 | 0.000 |
| O=C(O)n1ccc(CCC[C@@H]2C[C@@H]2CNc2ccccc2)c1 | 0.092 |

C12H15N:

| isomer | enthalpy above the lowest of these (eV) |
| --- | --- |
| C=C(C)/C(C)=C/c1ccc(N)cc1 | 0.000 |
| C=C(C)/C(C)=C\c1ccc(N)cc1 | 0.039 |

C6H8O2:

| isomer | enthalpy above the lowest of these (eV) |
| --- | --- |
| Cc1occc1CO | 0.000 |
| C=C/C=C/[C@@H](O)C=O | 0.702 |
| CC(=O)[C@@H]1C=C1CO | 1.770 |

C4H9ClO3S:

| isomer | enthalpy above the lowest of these (eV) |
| --- | --- |
| C[C@@H](CCl)OS(C)(=O)=O | 0.000 |
| CS(=O)(=O)C[C@@H](O)CCl | 0.175 |
| CS(=O)(=O)C[C@@H](Cl)CO | 0.287 |
| CS(=O)(=O)[C@@H](Cl)CCO | 0.438 |
| CS(=O)(=O)COCCCl | 0.851 |
| CO[C@@](O)(CCl)[S@](C)=O | 0.998 |

C14H23ClN6O2:

| isomer | enthalpy above the lowest of these (eV) |
| --- | --- |
| CC[C@@]12CNCC[C@@]1(C(N)=O)NCC[C@@H]2[C@@](O)(Cl)n1cncn1 | 0.000 |
| CC[C@@]12CNCC[C@]1(C(N)=O)NCC[C@@H]2[C@@](O)(Cl)n1cncn1 | 0.055 |
| CC[C@@]12CNCC[C@@]1(C(N)=O)NCC[C@H]2[C@](O)(Cl)n1cncn1 | 0.223 |
| CC[C@@]12CNCC[C@@]1(C(N)=O)NCC[C@H]2[C@@](O)(Cl)n1cncn1 | 0.244 |

C7H13N3O:

| isomer | enthalpy above the lowest of these (eV) |
| --- | --- |
| O=C[C@@H]1NCC[C@@H]2NCN[C@H]12 | 0.000 |
| O=C[C@@H]1NCC[C@H]2NCN[C@@H]12 | 0.037 |
| O=C[C@@H]1NCC[C@@H]2NCN[C@@H]12 | 0.104 |
| O=C[C@@H]1NCC[C@H]2NCN[C@H]12 | 0.144 |